# Dissociation curves, calculated (isolated molecules, molecules kept rigid in the shapes that they have in contact, zero with the same shapes far apart, machine-learned potential, ±0.1 kcal/mol)

## C#C/C=C/N and Clc1ccccc1, H···Cl

distance (Å): energy (kcal/mol)
2.47: -2.6
2.67: -4.7
2.87: -5.2
3.07: -4.9
3.27: -4.4
3.57: -3.4
3.87: -2.6
4.37: -1.7
4.87: -1.1
5.87: -0.5
6.87: -0.3
8.87: -0.1

## Cl[C@@H]1C=COC1 and CC#N, Cl···C

3.07: -2.7
3.27: -4.3
3.47: -4.7
3.67: -4.5
3.87: -4.0
4.17: -3.2
4.47: -2.6
4.97: -1.7
5.47: -1.2
6.47: -0.6
7.47: -0.3
9.47: -0.2

## [SiH3]C[P@@H]CCl and c1ccccc1, Cl···C

3.38: -2.9
3.58: -4.5
3.78: -4.9
3.98: -4.6
4.18: -4.1
4.48: -3.3
4.78: -2.6
5.28: -1.7
5.78: -1.1
6.78: -0.5
7.78: -0.2
9.78: -0.1

## CC[C@@H](F)Br and C#C, Br···C

3.38: -1.7
3.58: -2.7
3.78: -3.0
3.98: -2.8
4.18: -2.5
4.48: -2.0
4.78: -1.5
5.28: -1.0
5.78: -0.6
6.78: -0.3
7.78: -0.1
9.78: 0.0

## C/C=C/C(F)F and CC(=O)O, F···H

1.55: -1.7
1.75: -5.3
1.95: -6.1
2.15: -5.7
2.35: -4.9
2.65: -3.8
2.95: -2.8
3.45: -1.8
3.95: -1.1
4.95: -0.5
5.95: -0.3
7.95: -0.1

## O=[N+]([O-])/C=C/[SiH3] and CC(=O)O, O···H

1.52: -2.8
1.72: -6.8
1.92: -7.6
2.12: -7.1
2.32: -6.2
2.62: -4.7
2.92: -3.5
3.42: -2.1
3.92: -1.3
4.92: -0.6
5.92: -0.3
7.92: -0.1